Distorted molecules, calculated positions (pm) and forces (nN, ±0.014). Atoms in the order of the SMILES, hydrogens last

COC(=O)CSSCC(F)(F)F

Energy above the relaxed shape: 244 zJ

19
positions, forces
C 346.6 -85.3 18.2 -0.005 -0.022 -0.039
O 263.5 -11.7 109.0 -0.006 0.002 0.012
C 133.1 -13.7 79.4 0.037 0.028 0.074
O 86.8 -72.5 -14.8 -0.049 -0.004 -0.095
C 56.7 69.3 179.9 -0.034 0.073 -0.022
S -122.6 51.7 173.9 -0.038 -0.047 -0.022
S -174.6 166.7 14.7 0.068 0.037 0.048
C -184.4 49.3 -122.5 -0.098 -0.817 1.517
C -318.6 -18.2 -133.5 -1.991 -1.923 1.616
F -318.6 -103.4 -237.0 -0.403 0.325 2.381
F -359.4 -109.0 8.5 1.897 4.304 -6.746
F -417.3 69.5 -154.6 0.895 -1.858 1.386
H 317.1 -189.9 17.0 0.017 0.028 0.002
H 337.8 -44.5 -82.2 0.004 -0.008 0.029
H 447.6 -74.0 55.6 -0.013 -0.003 0.001
H 84.0 173.9 166.7 0.029 -0.009 0.006
H 87.3 40.3 280.5 -0.011 -0.004 -0.016
H -168.4 106.3 -214.0 -0.308 -0.091 -0.135
H -106.2 -25.4 -111.8 0.007 -0.009 0.002

C#C/C=C/C=N\C(C)(C)C

Energy above the relaxed shape: 69 zJ

23
positions, forces
C -257.6 405.2 -115.6 -2.896 1.689 -2.322
C -175.4 345.2 -51.7 1.290 0.011 0.963
C -73.3 284.8 27.0 -0.421 -1.734 -0.232
C -42.7 152.6 11.9 2.341 3.817 3.310
C 62.8 98.5 100.5 -1.454 -1.097 -1.537
N 109.5 -19.6 106.5 0.579 -1.278 -0.337
C 65.9 -134.5 18.6 1.240 0.682 2.067
C -77.5 -166.1 47.1 -2.300 -1.467 -1.575
C 95.6 -108.9 -127.2 0.931 2.016 -1.058
C 150.0 -254.0 66.7 3.599 2.620 -5.555
H -335.0 455.2 -177.4 1.898 -1.204 1.551
H -24.6 343.4 105.1 -0.211 -0.140 -0.504
H -89.8 97.0 -60.6 -1.407 -1.830 -2.131
H 102.3 168.3 172.1 0.286 0.632 0.414
H -99.8 -179.8 152.3 0.388 0.048 0.351
H -146.1 -90.6 8.8 0.048 0.078 0.082
H -106.2 -261.2 -5.0 0.439 1.110 0.684
H 35.8 -25.2 -170.5 0.580 -1.121 0.542
H 77.7 -198.1 -186.7 0.000 -0.102 -0.026
H 203.3 -78.9 -138.5 -1.457 -0.596 0.127
H 260.3 -228.7 50.7 -2.213 -0.522 0.422
H 129.5 -341.1 7.2 -0.357 -0.690 -0.334
H 136.6 -272.8 164.9 -0.903 -0.923 5.100

C=CCC[C@H](OC)C(=O)O

Energy above the relaxed shape: 71 zJ

22
positions, forces
C -300.2 88.9 140.5 1.137 -1.661 1.183
C -188.8 13.3 166.9 -3.609 2.846 -0.390
C -95.2 -36.3 64.2 -2.540 -0.753 -1.638
C 38.7 21.3 77.1 3.902 3.594 -0.405
C 141.4 -27.8 -28.6 -1.282 -1.647 2.418
O 92.8 -12.1 -158.1 0.594 0.457 -1.081
C 100.9 122.7 -206.2 -0.013 -1.945 0.460
C 163.4 -181.6 -2.0 -0.447 4.662 -4.303
O 194.5 -222.8 101.7 1.297 -2.041 5.686
O 151.3 -257.2 -108.2 -0.854 -0.123 -3.521
H -329.2 108.2 37.2 0.006 0.163 0.423
H -368.8 121.5 222.5 1.309 -0.413 -1.470
H -168.2 -2.8 269.9 0.612 -0.552 1.147
H -141.3 -12.2 -34.0 0.736 -0.422 0.618
H -88.3 -144.7 71.9 -0.065 -0.382 -0.115
H 83.1 2.4 174.9 -0.115 -0.241 0.079
H 37.5 134.4 68.5 -0.411 -1.762 0.206
H 237.7 22.8 -13.4 -0.194 -0.159 -0.165
H 81.0 113.8 -310.6 -0.746 0.497 -1.002
H 31.6 183.9 -152.1 -0.788 0.735 -0.021
H 199.8 162.3 -195.2 1.167 0.263 0.397
H 128.7 -197.4 -184.6 0.302 -1.115 1.495

COOC

Energy above the relaxed shape: 312 zJ

10
positions, forces
C -136.7 84.9 13.0 -0.144 0.427 0.081
O -8.0 84.8 -45.1 -2.739 2.199 -0.960
O 18.5 -54.4 -77.3 0.130 2.242 0.746
C 130.2 -55.4 1.0 1.453 -13.749 -4.070
H -211.0 47.4 -57.2 0.043 0.002 -0.012
H -138.5 25.4 104.4 0.031 -0.022 -0.011
H -157.0 189.3 36.2 -0.075 -0.030 0.042
H 121.3 -75.4 101.3 -1.004 1.147 3.935
H 219.5 -24.5 -38.8 2.635 3.041 -1.216
H 156.0 -190.8 -30.3 -0.330 4.745 1.467

NCCNC(=O)COc1ccccc1

Energy above the relaxed shape: 142 zJ

28
positions, forces
N 152.9 -84.3 137.3 1.984 -1.664 -0.195
C 109.1 -201.2 60.6 4.178 -2.621 -1.041
C 173.2 -196.7 -81.2 2.642 3.364 3.887
N 132.3 -70.7 -134.5 -3.486 3.936 -4.363
C 24.9 -57.3 -226.5 1.890 -5.776 0.407
O -27.2 -153.6 -288.3 1.845 2.757 2.029
C -27.4 79.4 -253.2 -0.254 0.682 0.969
O -0.8 170.3 -148.3 -0.548 0.395 1.194
C -66.1 152.2 -28.9 -1.274 -1.795 0.679
C -30.8 237.1 75.5 0.258 0.661 -0.559
C -91.1 221.3 199.5 -1.607 -0.110 0.965
C -188.7 120.5 222.7 1.983 1.152 -0.427
C -219.6 34.2 118.1 -0.076 0.400 1.969
C -161.6 47.8 -3.9 2.300 0.105 -5.377
H 76.9 -62.4 197.4 -0.350 0.804 1.470
H 237.3 -114.2 192.1 -2.283 1.171 -0.793
H 143.9 -295.4 106.4 -0.371 0.294 0.134
H 4.9 -209.9 50.8 -2.235 0.551 -0.140
H 288.3 -203.9 -73.3 -2.773 0.445 -0.140
H 141.6 -266.7 -149.4 -1.440 -3.135 -1.896
H 143.4 18.2 -84.7 0.730 -1.600 0.296
H 28.7 124.5 -333.8 -0.510 -0.300 -0.966
H -135.2 65.2 -272.1 0.778 0.726 -0.372
H 41.9 317.3 55.8 -0.628 -0.779 0.320
H -70.2 294.7 277.8 0.124 -0.687 -0.327
H -231.1 105.6 321.0 -0.087 0.246 -0.134
H -285.5 -46.8 136.9 -0.931 -0.862 -0.010
H -182.4 -24.8 -89.6 0.138 1.638 2.418

C=C(CO/C=C\B(O)O)c1ccc(OC)cc1

Energy above the relaxed shape: 83 zJ

32
positions, forces
C -3.2 152.2 -315.9 1.994 1.360 -2.236
C 14.3 142.4 -185.5 0.703 -0.085 1.605
C 125.3 219.3 -117.3 1.407 -0.204 -0.911
O 206.7 136.8 -31.2 -0.820 0.473 -0.243
C 278.1 39.9 -96.6 -0.602 0.731 0.949
C 323.2 -66.3 -28.9 1.492 -0.798 -3.499
B 297.9 -98.3 117.4 -1.497 1.443 1.653
O 353.5 -207.5 171.7 0.867 -1.371 0.344
O 219.1 -19.2 199.4 0.729 -1.209 -0.236
C -70.7 59.0 -101.4 -1.056 1.123 3.946
C -97.3 91.9 34.9 1.836 2.340 -2.321
C -183.5 17.3 112.0 1.602 4.338 5.096
C -242.0 -92.2 67.1 -1.073 -4.859 -4.208
O -320.6 -176.3 134.8 -0.953 -0.677 1.426
C -343.8 -147.1 273.1 2.216 0.738 -1.485
C -215.3 -133.2 -66.1 -0.267 1.065 0.704
C -134.8 -55.5 -145.2 1.040 -1.488 -3.906
H 71.5 208.4 -375.6 -1.174 -0.553 0.561
H -84.2 106.7 -368.0 -0.649 -0.414 -0.346
H 194.4 265.1 -193.3 -1.273 -0.361 0.885
H 84.3 297.1 -53.1 0.241 -0.005 -0.037
H 293.7 64.3 -201.2 0.257 -0.552 -0.075
H 384.3 -134.2 -92.9 -0.796 0.771 1.192
H 330.1 -218.0 263.9 -0.075 0.060 0.109
H 179.5 50.1 147.6 -0.320 0.835 -0.416
H -53.4 185.2 78.0 -0.612 -1.637 -0.530
H -197.0 48.1 217.9 0.083 -0.283 -1.460
H -407.1 -223.8 307.3 -1.291 -1.241 0.710
H -248.1 -150.6 328.0 -0.661 0.257 -0.177
H -390.1 -49.9 279.5 -0.272 0.435 0.603
H -259.5 -221.7 -106.3 -0.360 -0.633 0.058
H -112.1 -88.0 -251.5 -0.714 0.403 2.244

[N-]=[N+]=CC(=O)C[N+](=O)[O-]

Energy above the relaxed shape: 22 zJ

12
positions, forces
N 117.8 -178.7 286.7 0.515 -2.579 4.460
N 101.3 -123.9 193.2 0.128 2.696 -4.707
C 82.0 -58.2 79.6 -2.905 -0.340 0.796
C -59.8 -41.8 48.5 0.471 0.080 -0.765
O -153.8 -86.0 113.4 1.302 0.548 -0.557
C -93.0 33.0 -84.6 0.392 -1.966 0.768
N 14.3 120.6 -132.2 1.305 0.758 0.679
O 7.2 238.8 -98.1 0.329 -1.029 -0.793
O 109.2 67.6 -191.8 -1.255 0.845 0.498
H 165.8 -26.7 22.6 0.694 0.145 -0.269
H -109.3 -42.5 -160.7 -0.061 -0.095 -0.107
H -181.0 89.2 -65.6 -0.915 0.936 -0.005

[N-]=[N+]=NCO

Energy above the relaxed shape: 705 zJ

8
positions, forces
N -136.4 72.3 -198.8 6.630 1.628 3.531
N -57.5 90.5 -108.3 -13.745 -3.793 -17.395
N -25.6 99.3 -0.7 7.452 1.057 14.646
C 13.4 -28.4 76.0 -19.148 -9.781 -29.594
O 95.1 -106.0 12.6 5.663 -4.331 -4.034
H -102.0 -88.1 91.5 5.427 2.391 -0.872
H 38.1 -0.7 147.6 11.136 12.565 32.558
H 191.9 -81.7 1.0 -3.414 0.264 1.159